# Computed tautomers (gas phase, 298.15 K, machine-learned potential, ±0.018 eV)

tautomer A,tautomer B,ΔH (A to B) (eV),ΔG (A to B) (eV)
C=CCC=CNC(C)=O,C=CCC=CNC(=C)O,1.072,1.088
C=CCC=CNC(C)=O,C=CCCC=NC(C)=O,0.321,0.305
C=CCC=CNC(C)=O,C=CCCC=NC(=C)O,0.980,1.000
C=CCC=CNC(C)=O,C=CCC=CN=C(C)O,0.535,0.523
C=CCC=COC(C)=O,C=CCC=COC(=C)O,1.116,1.154
C=CCC=O,C=CC=CO,0.144,0.181